Computed positions (Å) and forces (kJ/mol/Å, ±0.9), a distorted molecule. Atoms in the order of the SMILES, hydrogens last

# NBCOc1ccccc1

Energy above the relaxed shape: 131.3 kJ/mol

atom x y z Fx Fy Fz
N1 1.560 2.740 -1.777 -7.5 46.8 -579.3
B2 0.865 1.712 -2.537 167.2 303.2 13.2
C3 0.190 0.557 -1.798 29.6 -59.1 18.4
O4 0.428 0.774 -0.372 17.4 49.4 -253.4
C5 -0.094 -0.155 0.351 -224.9 -420.7 607.0
C6 0.103 -0.014 1.848 121.7 103.8 -240.9
C7 -0.283 -0.931 2.782 -117.3 -41.0 -26.6
C8 -1.045 -2.036 2.320 55.9 8.2 184.8
C9 -1.284 -2.283 1.034 0.9 144.5 -301.1
C10 -0.865 -1.346 0.042 137.8 166.8 -239.2
H11 2.098 3.571 -2.184 -136.1 -198.9 61.8
H12 1.647 2.689 -0.850 29.1 -32.5 412.3
H13 0.819 1.874 -3.725 -4.1 -26.6 19.2
H14 0.651 -0.426 -2.150 -75.1 96.7 61.4
H15 -0.899 0.577 -2.003 46.6 -32.8 16.8
H16 0.733 0.840 2.131 -39.8 -22.6 0.1
H17 -0.165 -0.782 3.868 19.1 0.6 -78.3
H18 -1.454 -2.749 2.979 -16.5 -52.2 109.0
H19 -1.876 -3.110 0.674 4.0 -16.7 23.6
H20 -1.021 -1.510 -1.084 -7.9 -16.7 191.3

Bond to hydrogen, length, relaxed length, force on H away from its neighbour:
N1–H11 1.070 1.003 -246.3
N1–H12 0.932 1.007 414.4
B2–H13 1.200 1.192 -22.4
C3–H14 1.141 1.096 -132.6
C3–H15 1.108 1.097 -49.5
C6–H16 1.098 1.080 -40.4
C7–H17 1.103 1.081 -75.0
C8–H18 1.054 1.080 109.9
C9–H19 1.079 1.082 2.7
C10–H20 1.149 1.079 -184.1